**Calculated enthalpies of isomers of C8H14BF3N6O4S (isolated molecules, 298.15 K, ±0.3 kcal/mol)**

| isomer | relative enthalpy (kcal/mol) |
| --- | --- |
| COB(O)[C@@](SC/C(CN)=N/O)(N(C)c1nnon1)C(F)(F)F | 0.2 |
| COB(O)[C@@](SC/C(CN)=N\O)(N(C)c1nnon1)C(F)(F)F | 0.0 |